**Enthalpies of isomers, calculated (gas phase, 298.15 K)**

C8H12N2O2 (±0.01 eV):

| isomer | enthalpy above the lowest of these (eV) |
| --- | --- |
| CO/C(CCC#N)=N\C[C@@H]1CO1 | 0.187 |
| CO/C(CCC#N)=N/C[C@@H]1CO1 | 0.000 |

C7H14O3 (±0.02 eV):

| isomer | enthalpy above the lowest of these (eV) |
| --- | --- |
| COO[C@@H]1CCC[C@H](O)C1 | 3.437 |
| CC(C)[C@@H]1CO[C@H](OO)C1 | 3.311 |
| CO[C@@](O)(CCO)C1CC1 | 1.880 |
| C=C(C)C[C@@](O)(CO)OC | 1.519 |
| CC(C)(C)[C@@H](O)C(=O)CO | 0.832 |
| COC(C)(C)COC(C)=O | 0.724 |
| CC(=O)OCC(C)(C)CO | 0.225 |
| CC(C)(C)C[C@@H](O)C(=O)O | 0.000 |

C15H27NO3SSi (±0.04 eV):

| isomer | enthalpy above the lowest of these (eV) |
| --- | --- |
| C#CCS[C@@H]1C[C@@H]([Si](C)(C)CCOCC)C[C@@H](C(N)=O)O1 | 0.491 |
| C[Si](C)(C)C[C@@H](c1cnoc1)[C@H]1CCCC[C@@H]1S(C)(=O)=O | 0.000 |